Geometry and vibrations of COC(=O)[C@H]1OC[C@@H](SC)[C@H](C(=O)Oc2cccc(N(C)C)c2)S1, C16H21NO5S2 (computed, isolated molecules, Å, at the energy minimum):

45
COC(=O)[C@H]1OC[C@@H](SC)[C@H](C(=O)Oc2cccc(N(C)C)c2)S1
C 0.525 2.076 3.148
O -1.291 -2.759 -3.711
C -1.535 -2.670 1.319
H -2.322 -3.348 0.998
H 0.660 0.202 2.046
H -0.698 2.579 5.556
O 1.453 -1.847 -4.039
H -2.040 -2.028 -1.143
H 2.483 0.119 -5.479
C 0.365 2.311 5.557
H -1.560 -1.385 -5.135
S -0.151 -2.709 0.162
C -0.708 -3.119 -2.454
H 1.324 -0.433 3.922
H 0.774 -0.185 5.570
C -0.973 -2.106 -1.350
C 0.592 0.090 4.535
H -0.006 3.609 -0.414
C 0.141 3.203 0.576
H 0.951 3.226 5.608
H -1.144 -3.011 2.275
N 0.744 1.524 4.402
H 0.364 -3.272 -2.568
H 0.294 4.114 3.834
C 0.333 1.849 0.759
C 0.316 3.457 2.980
O 0.390 1.012 -0.363
H 2.512 -1.425 -6.349
S -1.333 -0.103 -3.182
H -0.409 -0.256 4.250
C -0.942 -1.526 -4.253
C 0.136 4.000 1.716
O -1.724 0.315 0.031
O 0.625 -0.743 -5.812
H 1.897 0.041 -7.165
H -1.922 -1.659 1.417
C -0.696 0.245 -0.585
C 0.522 1.270 2.000
C -0.444 -0.725 -1.717
H 0.623 -0.762 -1.932
C 1.976 -0.489 -6.224
H -1.177 -4.065 -2.196
C 0.517 -1.418 -4.665
H -0.020 5.065 1.621
H 0.578 1.736 6.454

Harmonic vibrations (cm^-1): 9, 15, 28, 42, 46, 56, 60, 78, 87, 118, 132, 142, 149, 154, 172, 175, 179, 189, 212, 229, 250, 267, 271, 287, 297, 306, 330, 347, 381, 394, 402, 424, 458, 465, 518, 529, 546, 582, 615, 671, 696, 703, 722, 733, 757, 763, 791, 796, 835, 842, 861, 876, 901, 926, 932, 954, 979, 983, 987, 996, 1014, 1025, 1034, 1086, 1100, 1103, 1130, 1135, 1154, 1159, 1172, 1184, 1186, 1192, 1202, 1207, 1226, 1235, 1244, 1270, 1299, 1306, 1335, 1341, 1349, 1357, 1382, 1385, 1394, 1416, 1449, 1474, 1479, 1479, 1490, 1496, 1497, 1498, 1503, 1503, 1508, 1520, 1535, 1545, 1630, 1664, 1789, 1802, 2981, 2990, 3046, 3069, 3075, 3086, 3088, 3089, 3103, 3119, 3135, 3140, 3141, 3144, 3150, 3153, 3187, 3192, 3218, 3222, 3228
Zero-point energy: 225.4 kcal/mol
Entropy at 298.15 K (vibrations below 60 cm^-1 counted as 60): 714.5 J/(mol K)
Rotational constants (GHz): 0.384, 0.106, 0.092